# Bonds broken and formed, calculated (gas phase, 298.15 K, bond dissociation enthalpies in kJ/mol, ±2 kJ/mol)

CCC(=O)OCC(C)=O + water, O → methanol, CO + CCC(=O)OCC=O; broken C-C in CCC(=O)OCC(C)=O 357.8, O-H in water, O 496.4; formed C-O in methanol, CO 384.1, C-H in CCC(=O)OCC=O 374.6; ΔH 854.2 - 758.7 = 95.5 kJ/mol

Cn1nnnc1CCl + chloromethane, CCl → CCc1nnnn1C + chlorine, ClCl; broken C-Cl in Cn1nnnc1CCl 304.0, C-Cl in chloromethane, CCl 349.7; formed C-C in CCc1nnnn1C 340.2, Cl-Cl in chlorine, ClCl 242.0; ΔH 653.7 - 582.2 = 71.5 kJ/mol